## Calculated conformers of COC(=O)[C@@H]1C[C@@H](C(=O)O)C(=O)O1 (isolated molecules, atoms numbered as in the SMILES, hydrogens last, from a machine-learned potential, ±0.1 kcal/mol)

conformer: shape | relative energy (kcal/mol)
1: C1-O2-C3-O4 -1°; O2-C3-C5-C6 -98°; C6-C7-C8-O9 -27°; C7-C8-O10-H21 -12°; hydrogen bond O10-H···O12 1.85 Å | 0.00
2: C1-O2-C3-O4 -1°; O2-C3-C5-C6 -95°; C6-C7-C8-O9 25°; C7-C8-O10-H21 -176° | 1.38
3: C1-O2-C3-O4 -1°; O2-C3-C5-C6 86°; C6-C7-C8-O9 27°; C7-C8-O10-H21 -176° | 1.79